Calculated positions (Å) and forces (kcal/mol/Å, ±0.2), one bond to hydrogen stretched or pressed. Atoms in the order of the SMILES, hydrogens last

molecule	bond	relaxed length (Å)	length (Å)	force on H, away from its neighbour (kcal/mol/Å)	energy above the relaxed shape (kcal/mol)
CC(=O)NC(=N)CC(=O)O	O10–H18	0.967	0.888	118.6	4.2
N#Cc1ccc([C@H](Br)CO)cc1	C9–H16	1.091	1.418	-102.1	22.6

**CC(=O)NC(=N)CC(=O)O**

atom x y z Fx Fy Fz
C1 -2.779 -0.040 -0.900 0.4 -0.2 -0.2
C2 -1.802 0.734 -0.052 0.0 0.8 0.5
O3 -2.158 1.651 0.662 0.1 -0.4 -0.3
N4 -0.494 0.327 -0.160 -0.4 -0.1 -0.1
C5 0.583 0.833 0.580 0.0 1.1 1.1
N6 0.546 1.734 1.473 0.6 -1.2 -1.0
C7 1.927 0.254 0.197 0.2 0.5 0.7
C8 1.960 -1.240 0.023 -1.7 3.3 -0.2
O9 1.141 -1.890 -0.585 1.4 0.0 0.7
O10 3.036 -1.794 0.591 3.2 113.0 21.5
H11 -3.537 -0.464 -0.247 -0.2 -0.1 0.1
H12 -2.310 -0.834 -1.475 -0.1 0.1 0.0
H13 -3.271 0.655 -1.575 0.0 0.0 -0.1
H14 -0.297 -0.501 -0.702 -0.1 -0.1 -0.1
H15 -0.409 2.067 1.588 -0.6 0.2 0.0
H16 2.646 0.570 0.945 -0.3 -0.4 -0.6
H17 2.225 0.677 -0.765 -0.1 0.1 -0.2
H18 2.998 -2.664 0.418 -2.5 -116.6 -21.8

**N#Cc1ccc([C@H](Br)CO)cc1**

atom x y z Fx Fy Fz
N1 2.741 2.917 -3.200 -0.1 -0.2 0.0
C2 2.146 2.297 -2.425 0.1 0.1 -0.1
C3 1.407 1.532 -1.462 0.5 -0.1 -0.3
C4 1.632 0.159 -1.339 -0.3 -0.2 0.0
C5 0.921 -0.573 -0.403 0.4 0.3 0.1
C6 -0.018 0.052 0.420 0.4 -0.4 0.2
C7 -0.840 -0.732 1.395 -7.0 4.2 -5.5
Br8 0.317 -1.691 2.663 -0.1 -1.4 -0.3
C9 -1.752 -1.744 0.719 -50.4 39.9 -46.3
O10 -2.602 -2.402 1.621 -0.6 5.8 -8.0
C11 -0.233 1.422 0.292 0.0 0.1 0.0
C12 0.473 2.165 -0.644 -0.6 0.3 0.5
H13 2.363 -0.321 -1.973 0.0 0.0 0.0
H14 1.115 -1.631 -0.291 -0.1 0.0 -0.1
H15 -1.430 -0.073 2.026 0.3 -0.2 0.0
H16 -2.589 -1.031 -0.177 61.0 -50.9 64.1
H17 -1.150 -2.446 0.135 -5.1 3.0 -4.4
H18 -2.050 -2.879 2.249 1.5 0.0 0.0
H19 -0.956 1.913 0.930 0.0 -0.1 -0.2
H20 0.309 3.229 -0.741 0.0 -0.2 0.1